## Conformers (calculated, isolated molecules, atoms numbered as in the SMILES, hydrogens last, from a machine-learned potential, ±0.1 kcal/mol)

### C=C/C=C(/C)C(=O)c1cccs1

conformer: shape, ΔE (kcal/mol)
- 1: C1-C2-C3-C4 -179°; C3-C4-C6-O7 -121°; C4-C6-C8-C9 4°, 0.00
- 2: C1-C2-C3-C4 -180°; C3-C4-C6-O7 -118°; C4-C6-C8-C9 -178°, 0.93
- 3: C1-C2-C3-C4 39°; C3-C4-C6-O7 -117°; C4-C6-C8-C9 5°, 2.83

### CC(C)COCF

- 1: C1-C2-C4-O5 -61°; C2-C4-O5-C6 -175°; C4-O5-C6-F7 -70°, 0.00
- 2: C1-C2-C4-O5 62°; C2-C4-O5-C6 174°; C4-O5-C6-F7 70°, 0.31
- 3: C1-C2-C4-O5 -177°; C2-C4-O5-C6 88°; C4-O5-C6-F7 75°, 1.02
- 4: C1-C2-C4-O5 -155°; C2-C4-O5-C6 -83°; C4-O5-C6-F7 91°, 3.13

### NCc1ccc(O)nn1

- 1: H10-N1-C2-C3 -71°; N1-C2-C3-C4 -47°; C5-C6-O7-H16 180°, 0.00
- 2: H10-N1-C2-C3 -58°; N1-C2-C3-C4 179°; C5-C6-O7-H16 180°, 0.65
- 3: H10-N1-C2-C3 -57°; N1-C2-C3-C4 -99°; C5-C6-O7-H16 -180°, 0.79
- 4: H10-N1-C2-C3 171°; N1-C2-C3-C4 -44°; C5-C6-O7-H16 -1°, 6.04
- 5: H10-N1-C2-C3 -57°; N1-C2-C3-C4 -104°; C5-C6-O7-H16 1°, 6.80

### C=C(C)C1=CCC[C@H]1CCO

- 1: C1-C2-C4-C5 179°; C7-C8-C9-C10 -80°; C8-C9-C10-O11 -66°; C9-C10-O11-H27 178°, 0.00
- 2: C1-C2-C4-C5 179°; C7-C8-C9-C10 -76°; C8-C9-C10-O11 -66°; C9-C10-O11-H27 71°, 0.57
- 3: C1-C2-C4-C5 178°; C7-C8-C9-C10 -78°; C8-C9-C10-O11 -179°; C9-C10-O11-H27 -60°, 0.88
- 4: C1-C2-C4-C5 178°; C7-C8-C9-C10 -86°; C8-C9-C10-O11 63°; C9-C10-O11-H27 -180°, 0.97
- 5: C1-C2-C4-C5 174°; C7-C8-C9-C10 62°; C8-C9-C10-O11 -177°; C9-C10-O11-H27 -176°, 1.27

### CC(=O)OC(=O)Cc1ccc(C)cc1

- 1: C1-C2-O4-C5 -161°; C2-O4-C5-O6 -141°; O4-C5-C7-C8 40°; C5-C7-C8-C9 -115°, 0.00
- 2: C1-C2-O4-C5 -38°; C2-O4-C5-O6 -18°; O4-C5-C7-C8 -76°; C5-C7-C8-C9 -85°, 0.78
- 3: C1-C2-O4-C5 -39°; C2-O4-C5-O6 -19°; O4-C5-C7-C8 -80°; C5-C7-C8-C9 94°, 0.78
- 4: C1-C2-O4-C5 -39°; C2-O4-C5-O6 -19°; O4-C5-C7-C8 -77°; C5-C7-C8-C9 -82°, 0.78
- 5: C1-C2-O4-C5 -178°; C2-O4-C5-O6 -117°; O4-C5-C7-C8 -152°; C5-C7-C8-C9 87°, 1.82

### Oc1cc(Cc2ccccc2)ccn1

- 1: H15-O1-C2-C3 -180°; C3-C4-C5-C6 -120°; C4-C5-C6-C7 -114°, 0.00
- 2: H15-O1-C2-C3 -180°; C3-C4-C5-C6 -65°; C4-C5-C6-C7 113°, 0.35
- 3: H15-O1-C2-C3 0°; C3-C4-C5-C6 0°; C4-C5-C6-C7 -88°, 4.69
- 4: H15-O1-C2-C3 0°; C3-C4-C5-C6 -121°; C4-C5-C6-C7 64°, 5.15